Effects of one substituent, calculated (isolated molecules, 298.15 K, machine-learned potential, ±0.5 kcal/mol):

**Bond dissociation enthalpy**

substituent	molecule	product	bond dissociation enthalpy (kcal/mol)
isopropyl	CCC(=O)CC(C)C	CCC(=O)[CH]C(C)C + [H]	92.3
amino	CCC(=O)CN	CCC(=O)[CH]N + [H]	76.9
bromo	CCC(=O)CBr	CCC(=O)[CH]Br + [H]	90.8
carbamoyl	CCC(=O)CC(N)=O	CCC(=O)[CH]C(N)=O + [H]	91.3
carboxy	CCC(=O)CC(=O)O	CCC(=O)[CH]C(=O)O + [H]	91.1

**Deprotonation enthalpy**

substituent	molecule	product	deprotonation enthalpy (kcal/mol)
nitro	CCCCCC[N+](=O)[O-]	CCCCC[CH-][N+](=O)[O-]	355.4
methylsulfonyl	CCCCCCS(C)(=O)=O	CCCCC[CH-]S(C)(=O)=O	368.4
acetyl	CCCCCCC(C)=O	CCCCC[CH-]C(C)=O	365.5
carboxy	CCCCCCC(=O)O	CCCCC[CH-]C(=O)O	368.2
cyano	CCCCCCC#N	CCCCC[CH-]C#N	373.6

substituent	molecule	product	deprotonation enthalpy (kcal/mol)
acetoxy	CCCNS(=O)(=O)c1cccc(OC(C)=O)c1	CCC[N-]S(=O)(=O)c1cccc(OC(C)=O)c1	341.9
fluoro	CCCNS(=O)(=O)c1cccc(F)c1	CCC[N-]S(=O)(=O)c1cccc(F)c1	339.6
isopropyl	CCCNS(=O)(=O)c1cccc(C(C)C)c1	CCC[N-]S(=O)(=O)c1cccc(C(C)C)c1	343.3
mercapto	CCCNS(=O)(=O)c1cccc(S)c1	CCC[N-]S(=O)(=O)c1cccc(S)c1	340.2
nitro	CCCNS(=O)(=O)c1cccc([N+](=O)[O-])c1	CCC[N-]S(=O)(=O)c1cccc([N+](=O)[O-])c1	334.1